## Conformers, calculated (gas phase, atoms numbered as in the SMILES, hydrogens last, from a machine-learned potential, ±0.4 kJ/mol)

### CN(C)[C@@]12CNCCC[C@H]1C[C@H](S(=O)(=O)c1ccccc1)C2

conformer: shape | ΔE (kJ/mol)
1: C1-N2-C4-C5 53°; C11-C12-S13-O14 -63°; C12-S13-C16-C17 100° | 0.0
2: C1-N2-C4-C5 53°; C11-C12-S13-O14 179°; C12-S13-C16-C17 79° | 1.0
3: C1-N2-C4-C5 172°; C11-C12-S13-O14 -64°; C12-S13-C16-C17 99° | 2.1
4: C1-N2-C4-C5 -79°; C11-C12-S13-O14 70°; C12-S13-C16-C17 99° | 8.3

### N#CCNC(=O)OCC(N)=O

1: C2-C3-N4-C5 62°; C3-N4-C5-O6 -168°; N4-C5-O7-C8 179°; C5-O7-C8-C9 99°; O7-C8-C9-N10 4° | 0.0
2: C2-C3-N4-C5 89°; C3-N4-C5-O6 11°; N4-C5-O7-C8 178°; C5-O7-C8-C9 88°; O7-C8-C9-N10 -60°; hydrogen bond N10-H···O6 2.07 Å | 0.7
3: C2-C3-N4-C5 89°; C3-N4-C5-O6 16°; N4-C5-O7-C8 -176°; C5-O7-C8-C9 -86°; O7-C8-C9-N10 -9° | 2.9
4: C2-C3-N4-C5 94°; C3-N4-C5-O6 12°; N4-C5-O7-C8 -176°; C5-O7-C8-C9 -174°; O7-C8-C9-N10 6° | 3.8